# Tautomers, computed (isolated molecules, 298.15 K, ±0.5 kcal/mol)

tautomer A,tautomer B,ΔH (A to B) (kcal/mol),ΔG (A to B) (kcal/mol),B at equilibrium (%)
C=COC(O)=Cc1ccc(F)cc1,C=COC(=O)Cc1ccc(F)cc1,-21.2,-21.4,>99
N#CCN=C(O)c1cccc(C(=N)O)c1,N#CCNC(=O)c1cccc(C(N)=O)c1,-24.4,-24.9,>99
N#CCNC(=O)c1cccc(C(=N)O)c1,N#CCNC(=O)c1cccc(C(N)=O)c1,-11.8,-12.1,>99
N#CCN=C(O)c1cccc(C(N)=O)c1,N#CCNC(=O)c1cccc(C(N)=O)c1,-11.2,-12.1,>99
C=C(O)c1nccc(C#N)n1,CC(=O)c1nccc(C#N)n1,-3.6,-4.4,>99
C=C(O)CC(O)=CC,CCC(=O)CC(C)=O,-21.3,-22.0,>99
C=C(O)CC(=O)CC,CCC(=O)CC(C)=O,-10.2,-11.2,>99
CCC(O)=CC(C)=O,CCC(=O)CC(C)=O,2.8,2.1,3
CNN=c1cccc[nH]1,CNNc1ccccn1,-9.0,-9.0,>99
CCNS(=O)(=O)CC(=N)O,CCNS(=O)(=O)CC(N)=O,-13.9,-14.0,>99
CCNS(=O)(=O)C=C(N)O,CCNS(=O)(=O)CC(N)=O,-13.4,-14.0,>99
NC(C(=O)O)=C(O)OC=CO,NC(C(=O)O)C(=O)OCC=O,-17.4,-17.7,>99
NC(C(=O)OCC=O)=C(O)O,NC(C(=O)O)C(=O)OCC=O,-5.5,-6.3,>99
N=C(C(=O)OC=CO)C(O)O,NC(C(=O)O)C(=O)OCC=O,-26.8,-26.7,>99
NC(C(=O)O)=C(O)OCC=O,NC(C(=O)O)C(=O)OCC=O,-9.4,-10.0,>99
CC(O)=COC(O)=CS(C)(=O)=O,CC(=O)COC(=O)CS(C)(=O)=O,-24.2,-24.8,>99
C=C(O)COC(O)=CS(C)(=O)=O,CC(=O)COC(=O)CS(C)(=O)=O,-27.4,-28.0,>99
CC(O)=COC(=O)CS(C)(=O)=O,CC(=O)COC(=O)CS(C)(=O)=O,-7.5,-8.1,>99
C=C(O)COC(=O)CS(C)(=O)=O,CC(=O)COC(=O)CS(C)(=O)=O,-10.5,-11.2,>99